Electron affinities of radicals, computed (gas phase, 298.15 K, machine-learned potential, ±0.5 kcal/mol)

{"radical": "[NH]CC1CCC(=O)CC1", "anion": "[NH-]CC1CCC(=O)CC1", "electron_affinity_kcal_per_mol": 24.1}
{"radical": "[NH]CC1CCC(=O)C(N)C1", "anion": "[NH-]CC1CCC(=O)C(N)C1", "electron_affinity_kcal_per_mol": 24.8}
{"radical": "NCC1CCC(=O)[C](N)C1", "anion": "NCC1CCC(=O)[C-](N)C1", "electron_affinity_kcal_per_mol": 25.6}
{"radical": "[NH]CC1CCCCC1=O", "anion": "[NH-]CC1CCCCC1=O", "electron_affinity_kcal_per_mol": 26.4}
{"radical": "[NH]CC1CCC(=O)C(S)C1", "anion": "[NH-]CC1CCC(=O)C(S)C1", "electron_affinity_kcal_per_mol": 28.9}
{"radical": "[NH]CC1CCC(=O)C(F)C1", "anion": "[NH-]CC1CCC(=O)C(F)C1", "electron_affinity_kcal_per_mol": 32.5}
{"radical": "[NH]C1CC(CN)CCC1=O", "anion": "[NH-]C1CC(CN)CCC1=O", "electron_affinity_kcal_per_mol": 34.5}
{"radical": "[NH]CC1CCC(=O)C(Cl)C1", "anion": "[NH-]CC1CCC(=O)C(Cl)C1", "electron_affinity_kcal_per_mol": 34.5}
{"radical": "NCC1CCC(=O)[C](S)C1", "anion": "NCC1CCC(=O)[C-](S)C1", "electron_affinity_kcal_per_mol": 38.4}
{"radical": "NCC1CCC(=O)[C](F)C1", "anion": "NCC1CCC(=O)[C-](F)C1", "electron_affinity_kcal_per_mol": 38.6}
{"radical": "NCC1C[CH]C(=O)CC1", "anion": "NCC1C[CH-]C(=O)CC1", "electron_affinity_kcal_per_mol": 38.8}
{"radical": "NC[C]1CCCCC1=O", "anion": "NC[C-]1CCCCC1=O", "electron_affinity_kcal_per_mol": 39.9}
{"radical": "NCC1CCC[CH]C1=O", "anion": "NCC1CCC[CH-]C1=O", "electron_affinity_kcal_per_mol": 41.0}
{"radical": "NCC1C[CH]C(=O)C(N)C1", "anion": "NCC1C[CH-]C(=O)C(N)C1", "electron_affinity_kcal_per_mol": 43.1}
{"radical": "NCC1C[CH]C(=O)C(F)C1", "anion": "NCC1C[CH-]C(=O)C(F)C1", "electron_affinity_kcal_per_mol": 44.6}
{"radical": "NCC1CCC(=O)[C](Cl)C1", "anion": "NCC1CCC(=O)[C-](Cl)C1", "electron_affinity_kcal_per_mol": 45.1}
{"radical": "NCC1C[CH]C(=O)C(Cl)C1", "anion": "NCC1C[CH-]C(=O)C(Cl)C1", "electron_affinity_kcal_per_mol": 47.3}
{"radical": "NCC1CCC(=O)C([S])C1", "anion": "NCC1CCC(=O)C([S-])C1", "electron_affinity_kcal_per_mol": 58.4}